Conformers, computed (gas phase, atoms numbered as in the SMILES, hydrogens last, ±0.004 eV):

C=C[C@H](O)C(=O)OCN(C)C

| conformer | shape | ΔE (eV) |
| --- | --- | --- |
| 1 | C1-C2-C3-O4 4°; C2-C3-O4-H16 -117°; C2-C3-C5-O6 119°; C3-C5-O7-C8 178°; C5-O7-C8-N9 -177°; hydrogen bond O4-H···O6 2.03 Å | 0.000 |
| 2 | C1-C2-C3-O4 -126°; C2-C3-O4-H16 -117°; C2-C3-C5-O6 114°; C3-C5-O7-C8 175°; C5-O7-C8-N9 -98°; hydrogen bond O4-H···O6 2.03 Å | 0.016 |
| 3 | C1-C2-C3-O4 -126°; C2-C3-O4-H16 -116°; C2-C3-C5-O6 114°; C3-C5-O7-C8 -179°; C5-O7-C8-N9 100°; hydrogen bond O4-H···O6 2.02 Å | 0.034 |
| 4 | C1-C2-C3-O4 -126°; C2-C3-O4-H16 -121°; C2-C3-C5-O6 118°; C3-C5-O7-C8 178°; C5-O7-C8-N9 -176°; hydrogen bond O4-H···O6 2.02 Å | 0.039 |

O=C1OC[C@H](Br)[C@H]1C1CCC1

| conformer | shape | ΔE (eV) |
| --- | --- | --- |
| 1 | C5-C7-C8-C9 177° | 0.000 |
| 2 | C5-C7-C8-C9 -176° | 0.008 |
| 3 | C5-C7-C8-C9 -50° | 0.026 |
| 4 | C5-C7-C8-C9 -175° | 0.046 |
| 5 | C5-C7-C8-C9 176° | 0.048 |